# Reaction enthalpies from bond strengths (calculated, gas phase, 298.15 K, bond dissociation enthalpies in kcal/mol, ±0.5 kcal/mol)

COCCCCC(C)(C)C + O -> COCCCCO + CC(C)C: ΔH 11.6 kcal/mol
  broken: C-C in COCCCCC(C)(C)C 85.8, O-H in O 118.6
  formed: C-O in COCCCCO 96.0, C-H in CC(C)C 96.8